Enthalpies of isomers (calculated, isolated molecules, 298.15 K, ±1.5 kJ/mol):

C6H11NO2:

isomer: enthalpy above the lowest of these (kJ/mol)
CC[N@@]1C[C@@H]1CC(=O)O: 0.0
CC[N@@]1C[C@@H]1OC(C)=O: 34.0
CO[C@@H]1C[N@@]1CC(C)=O: 129.1
OCC[C@@H]1C[N@@]1[C@H]1CO1: 199.2
COC[N@@]1C[C@@H]1[C@@H]1CO1: 246.5

C5H5BrO:

Cc1ccc(Br)o1: 0.0
Cc1cocc1Br: 6.0
C=C/C=C(\Br)C=O: 56.1